# Isomers of C12H9F2N (calculated, gas phase, 298.15 K, from a machine-learned potential, ±0.011 eV)

isomer,enthalpy above the lowest of these (eV)
C=C(/C=C\C(F)F)c1ccc(C#N)cc1,0.068
C=C(/C=C/C(F)F)c1ccc(C#N)cc1,0.000